# Computed bond lengths and angles (isolated molecules, atoms numbered as in the SMILES, hydrogens last)

## OCCOc1nnn[nH]1

bond: length (Å)
O1-C2: 1.404
C2-C3: 1.523
C3-O4: 1.452
O4-C5: 1.316
C5:N6: 1.311
N6:N7: 1.368
N7:N8: 1.281
N8:N9: 1.354
N9:C5: 1.339

angle: value (degrees)
O1-C2-C3: 114.3
C2-C3-O4: 114.3
C3-O4-C5: 116.6
O4-C5-N6: 129.7
O4-C5-N9: 121.4
N6-C5-N9: 108.9
C5-N6-N7: 105.4
N6-N7-N8: 111.2
N7-N8-N9: 106.3
N8-N9-C5: 108.2

## OCC[P@](CC(F)(F)F)c1ncc[nH]1

bond: length (Å)
O1-C2: 1.403
C2-C3: 1.530
C3-P4: 1.844
P4-C5: 1.855
C5-C6: 1.503
C6-F7: 1.339
C6-F8: 1.342
C6-F9: 1.338
P4-C10: 1.817
C10:N11: 1.323
N11:C12: 1.371
C12:C13: 1.369
C13:N14: 1.368
N14:C10: 1.361

angle: value (degrees)
O1-C2-C3: 114.1
C2-C3-P4: 121.6
C3-P4-C5: 99.7
C3-P4-C10: 104.4
C5-P4-C10: 98.1
P4-C5-C6: 112.5
C5-C6-F7: 111.4
C5-C6-F8: 112.0
C5-C6-F9: 112.1
F7-C6-F8: 107.0
F7-C6-F9: 107.0
F8-C6-F9: 107.1
P4-C10-N11: 129.3
P4-C10-N14: 120.5

## OCC[P@](C/N=C\[C@H]1Cc2cnccc2[C@@H]1O)c1ccccn1

bond: length (Å)
O1-C2: 1.412
C2-C3: 1.524
C3-P4: 1.840
P4-C5: 1.856
C5-N6: 1.449
N6=C7: 1.274
C7-C8: 1.502
C8-C9: 1.542
C9-C10: 1.505
C10:C11: 1.387
C11:N12: 1.337
N12:C13: 1.338
C13:C14: 1.393
C14:C15: 1.384
C15-C16: 1.502
C16-O17: 1.409
P4-C18: 1.837
C18:C19: 1.398
C19:C20: 1.387
C20:C21: 1.389
C21:C22: 1.388
C22:N23: 1.337
C16-C8: 1.554
N23:C18: 1.341
C15:C10: 1.388

angle: value (degrees)
O1-C2-C3: 113.9
C2-C3-P4: 118.2
C3-P4-C5: 103.8
C3-P4-C18: 104.1
C5-P4-C18: 99.1
P4-C5-N6: 107.0
C5-N6-C7: 120.3
N6-C7-C8: 129.9
C7-C8-C9: 113.1
C7-C8-C16: 113.0
C9-C8-C16: 104.8
C8-C9-C10: 102.8
C9-C10-C11: 130.5
C9-C10-C15: 110.7